Reaction enthalpies from bond strengths (computed, gas phase, 298.15 K, bond dissociation enthalpies in kJ/mol, from a machine-learned potential, ±3 kJ/mol)

CC(C)(C)c1cccc(C(F)(F)F)n1 + Cl → CC(C)(C)Cl + FC(F)(F)c1ccccn1
Broken: C-C in CC(C)(C)c1cccc(C(F)(F)F)n1 405.4, Cl-H in Cl 431.1
Formed: C-Cl in CC(C)(C)Cl 357.3, C-H in FC(F)(F)c1ccccn1 452.9
ΔH = 836.5 - 810.2 = 26.3 kJ/mol